Acidities, calculated (isolated molecules, 298.15 K, machine-learned potential, ±0.6 kcal/mol):

**COC(=O)c1csc(S)n1**

ion formed: atom | deprotonation enthalpy (kcal/mol)
- COC(=O)c1csc([S-])n1: S | 324.6

**NS(=O)(=O)c1n[nH]cc1COc1cc2ncnnc2cc1Cl**

- NS(=O)(=O)c1n[n-]cc1COc1cc2ncnnc2cc1Cl: N | 322.0
- [NH-]S(=O)(=O)c1n[nH]cc1COc1cc2ncnnc2cc1Cl: N | 334.0